## Calculated bonds broken and formed (isolated molecules, 298.15 K, bond dissociation enthalpies in kJ/mol, ±2 kJ/mol)

COCSc1ccoc1 + CCl (chloromethane) → CSc1ccoc1 + COCCl: ΔH -6.0 kJ/mol
  broken: S-C in COCSc1ccoc1 263.8, C-Cl in CCl (chloromethane) 349.7
  formed: S-C in CSc1ccoc1 270.5, C-Cl in COCCl 349.0